# Isomers (calculated, gas phase, 298.15 K)

## C6H9NO4 (±0.9 kJ/mol)

isomer: relative enthalpy (kJ/mol)
COCCC(=O)/C=C/[N+](=O)[O-]: 0.0
COCCC(=O)/C=C\[N+](=O)[O-]: 10.5

## C8H12F3NS (±1 kJ/mol)

FC(F)(F)[C@@H]1C[C@@H]2CCCN[C@@H]2S1: 0.0
FC(F)(F)[C@@H]1C[C@H]2CCCN[C@H]2S1: 4.2
FC(F)(F)[C@@H]1C[C@H]2CCCN[C@@H]2S1: 7.3
FC(F)(F)[C@@H]1C[C@@H]2CCCN[C@H]2S1: 7.6

## C13H17F2N3O2 (±4 kJ/mol)

O=C(Nc1nnco1)[C@@]12CCCC[C@@H]1CC[C@@H]2C(F)F: 0.0
O=C(Cc1nc(C(F)F)no1)[C@@H]1CCC[C@@H]2CCN[C@H]21: 97.5
O=C(C[C@@H]1CC[C@@H](C(F)F)C[C@H]2C[C@H]2C1)c1nnno1: 275.2